Conformers (calculated, gas phase, atoms numbered as in the SMILES, hydrogens last, ±0.1 kcal/mol)

O=S(=O)(N[C@@H]1CC[C@H](S)C1)[C@H]1CCCc2n[nH]nc21

conformer  shape                                                                       energy above the lowest (kcal/mol)
1          O1-S2-N4-C5 41°; S2-N4-C5-C6 -146°; C7-C8-S9-H27 53°; O1-S2-C11-C12 62°     0.00
2          O1-S2-N4-C5 169°; S2-N4-C5-C6 -156°; C7-C8-S9-H27 -69°; O1-S2-C11-C12 -72°  0.89
3          O1-S2-N4-C5 41°; S2-N4-C5-C6 -85°; C7-C8-S9-H27 -62°; O1-S2-C11-C12 62°     1.04
4          O1-S2-N4-C5 175°; S2-N4-C5-C6 -89°; C7-C8-S9-H27 64°; O1-S2-C11-C12 -70°    1.07
5          O1-S2-N4-C5 44°; S2-N4-C5-C6 -81°; C7-C8-S9-H27 175°; O1-S2-C11-C12 64°     1.49

O=S(=O)(NC1CCC1)[C@@H]1CCCCCc2ccccc21

conformer  shape                                                     energy above the lowest (kcal/mol)
1          O1-S2-N4-C5 -176°; S2-N4-C5-C6 -99°; O1-S2-C9-C10 57°     0.00
2          O1-S2-N4-C5 35°; S2-N4-C5-C6 -144°; O1-S2-C9-C10 67°      0.28
3          O1-S2-N4-C5 175°; S2-N4-C5-C6 173°; O1-S2-C9-C10 58°      1.16
4          O1-S2-N4-C5 36°; S2-N4-C5-C6 -142°; O1-S2-C9-C10 68°      2.11
5          O1-S2-N4-C5 -137°; S2-N4-C5-C6 -173°; O1-S2-C9-C10 -175°  2.44

O=S(=O)(NC1CCC1)[C@@H]1CCc2ocnc2N1

conformer  shape                                                    energy above the lowest (kcal/mol)
1          O1-S2-N4-C5 -151°; S2-N4-C5-C6 -161°; O1-S2-C9-C10 -52°  0.00
2          O1-S2-N4-C5 -42°; S2-N4-C5-C6 148°; O1-S2-C9-C10 170°    0.08
3          O1-S2-N4-C5 -149°; S2-N4-C5-C6 83°; O1-S2-C9-C10 -58°    0.55
4          O1-S2-N4-C5 148°; S2-N4-C5-C6 -82°; O1-S2-C9-C10 40°     1.75